**Computed bonds broken and formed (isolated molecules, 298.15 K, bond dissociation enthalpies in kJ/mol, ±2 kJ/mol)**

C=C(C1CC1)C1CO1 + ClCl (chlorine) -> C=C(C1CC1)C1OC1Cl + Cl (hydrogen chloride); broken C-H in C=C(C1CC1)C1CO1 435.3, Cl-Cl in ClCl (chlorine) 242.0; formed C-Cl in C=C(C1CC1)C1OC1Cl 376.2, H-Cl in Cl (hydrogen chloride) 431.1; ΔH 677.3 - 807.3 = -130.0 kJ/mol

C=C(C1CC1)P(C)C + Br (hydrogen bromide) -> C=C(Br)P(C)C + C1CC1 (cyclopropane); broken C-C in C=C(C1CC1)P(C)C 422.6, Br-H in Br (hydrogen bromide) 364.7; formed C-Br in C=C(Br)P(C)C 309.2, C-H in C1CC1 (cyclopropane) 454.7; ΔH 787.3 - 763.9 = 23.4 kJ/mol

C=C(COC)C1CC1 + BrBr (bromine) -> C=C(Br)C1CC1 + COCBr; broken C-C in C=C(COC)C1CC1 392.6, Br-Br in BrBr (bromine) 192.5; formed C-Br in C=C(Br)C1CC1 326.4, C-Br in COCBr 290.0; ΔH 585.1 - 616.4 = -31.3 kJ/mol

C=CC(=CCN)C1CC1 + [H][H] (hydrogen) -> C=CC=CCN + C1CC1 (cyclopropane); broken C-C in C=CC(=CCN)C1CC1 416.5, H-H in [H][H] (hydrogen) 435.4; formed C-H in C=CC=CCN 427.4, C-H in C1CC1 (cyclopropane) 454.7; ΔH 851.9 - 882.1 = -30.2 kJ/mol